## Computed electron affinities of radicals (gas phase, 298.15 K, machine-learned potential, ±1.9 kJ/mol)

| radical | anion | electron affinity (kJ/mol) |
| --- | --- | --- |
| [O]CCC=CC1CC1 | [O-]CCC=CC1CC1 | 189.6 |
| [S]C=CC1CC1 | [S-]C=CC1CC1 | 204.3 |
| [S]C=Cc1ccccc1 | [S-]C=Cc1ccccc1 | 227.3 |